Calculated proton affinities (gas phase, 298.15 K, ±2 kJ/mol)

OCC1CNSC1

| ion formed | atom | proton affinity (kJ/mol) |
| --- | --- | --- |
| OCC1C[NH2+]SC1 | N | 939.2 |
| OCC1CN[SH+]C1 | S | 863.6 |

O=C(NC(Br)CO)c1ccccc1

| ion formed | atom | proton affinity (kJ/mol) |
| --- | --- | --- |
| OCC(Br)NC(=[OH+])c1ccccc1 | O | 887.2 |

CS(=O)C=C[N+](=O)[O-]

| ion formed | atom | proton affinity (kJ/mol) |
| --- | --- | --- |
| CS(=[OH+])C=C[N+](=O)[O-] | O | 856.1 |

O=C(O)C[N+](=O)[O-]

| ion formed | atom | proton affinity (kJ/mol) |
| --- | --- | --- |
| O=[N+]([O-])CC(O)=[OH+] | O | 772.3 |

CC(=O)c1ccc2nc(C#N)[nH]c2c1

| ion formed | atom | proton affinity (kJ/mol) |
| --- | --- | --- |
| CC(=O)c1ccc2[nH+]c(C#N)[nH]c2c1 | N | 884.2 |
| CC(=[OH+])c1ccc2nc(C#N)[nH]c2c1 | O | 849.0 |
| CC(=O)c1ccc2nc(C#[NH+])[nH]c2c1 | N | 777.2 |

CC(C)(C)c1cc2ccc(C(N)=O)cc2o1

| ion formed | atom | proton affinity (kJ/mol) |
| --- | --- | --- |
| CC(C)(C)c1cc2ccc(C(N)=[OH+])cc2o1 | O | 916.4 |